Computed tautomers (gas phase, 298.15 K, from a machine-learned potential, ±0.03 eV):

| tautomer A | tautomer B | ΔH (A to B) (eV) | ΔG (A to B) (eV) | B at equilibrium (%) |
| --- | --- | --- | --- | --- |
| CCc1ccc2cccc(C(N)=O)c2c1 | CCc1ccc2cccc(C(=N)O)c2c1 | 0.634 | 0.640 | <1 |
| CCc1ccc2cccc(C(N)=O)c2c1 | CC=c1ccc2c(c1)C(C(=N)O)C=CC=2 | 2.203 | 2.185 | <1 |
| CCc1ccc2cccc(C(N)=O)c2c1 | CC=c1ccc2c(c1)C(C(N)=O)C=CC=2 | 1.593 | 1.562 | <1 |
| CCc1ccc2cccc(C(N)=O)c2c1 | CC=c1ccc2cccc(=C(N)O)c2c1 | 2.075 | 2.066 | <1 |
| CCc1cccc2ccc(C(=O)O)cc12 | CC=c1cccc2ccc(=C(O)O)cc12 | 2.418 | 2.349 | <1 |
| CCc1cccc2ccc(C(=O)O)cc12 | CC=c1cccc2c1=CC(C(=O)O)C=C2 | 1.997 | 1.989 | <1 |